Bonds broken and formed, calculated (isolated molecules, 298.15 K, bond dissociation enthalpies in kJ/mol, from a machine-learned potential, ±2 kJ/mol):

O=C(Cc1ccc(F)cc1)SCCl + chlorine (ClCl) -> Fc1ccc(Cl)cc1 + O=C(CCl)SCCl: ΔH -64.6 kJ/mol
  broken: C-C in O=C(Cc1ccc(F)cc1)SCCl 411.1, Cl-Cl in chlorine (ClCl) 242.0
  formed: C-Cl in Fc1ccc(Cl)cc1 405.7, C-Cl in O=C(CCl)SCCl 312.0

O=[N+]([O-])c1cc(C(F)(F)F)[nH]n1 + hydrogen ([H][H]) -> O=[NH+][O-] + FC(F)(F)c1ccn[nH]1: ΔH -49.8 kJ/mol
  broken: N-C in O=[N+]([O-])c1cc(C(F)(F)F)[nH]n1 304.0, H-H in hydrogen ([H][H]) 435.4
  formed: N-H in O=[NH+][O-] 294.5, C-H in FC(F)(F)c1ccn[nH]1 494.7